# Isomers (calculated, isolated molecules, 298.15 K, ±1 kJ/mol)

## C10H14O3

isomer: ΔH relative to the lowest isomer listed (kJ/mol)
O=C(O)C[C@@H]1C=C[C@@H](CCO)C=C1: 3
O=C(O)C[C@@H]1C=C[C@H](CCO)C=C1: 0

## C7H12F3N2O3PS

CP(C)ON[C@H]1C[C@@](/C=N\O)(OC(F)(F)F)S1: 8
CP(C)ON[C@H]1C[C@](/C=N\O)(OC(F)(F)F)S1: 6
CP(C)ON[C@H]1C[C@@](/C=N/O)(OC(F)(F)F)S1: 5
CP(C)ON[C@H]1C[C@](/C=N/O)(OC(F)(F)F)S1: 0

## C8H12S

S/C=C/[C@H]1C[C@H]1C1CC1: 8
S/C=C/[C@H]1C[C@@H]1C1CC1: 5
S/C=C\[C@H]1C[C@H]1C1CC1: 3
S/C=C\[C@H]1C[C@@H]1C1CC1: 0

## C12H18F3N7

N#C[C@H](N)[C@@]1(C[C@@H](Cc2nn[nH]n2)C(F)(F)F)CCCNC1: 4
N#C[C@H](N)[C@]1(C[C@H](Cc2nn[nH]n2)C(F)(F)F)CCCNC1: 4
N#C[C@H](N)[C@@]1(C[C@H](Cc2nn[nH]n2)C(F)(F)F)CCCNC1: 2
N#C[C@H](N)[C@]1(C[C@@H](Cc2nn[nH]n2)C(F)(F)F)CCCNC1: 0